Conformers, computed (gas phase, atoms numbered as in the SMILES, hydrogens last, ±0.4 kJ/mol)

COc1ccc([C@@](O)(C#N)CC(N)=O)cc1

| conformer | shape | energy above the lowest (kJ/mol) |
| --- | --- | --- |
| 1 | C1-O2-C3-C4 179°; C5-C6-C7-O8 -159°; C6-C7-O8-H22 -163°; C6-C7-C11-C12 -180°; C7-C11-C12-N13 138°; hydrogen bond O8-H···O14 1.85 Å | 0.0 |
| 2 | C1-O2-C3-C4 1°; C5-C6-C7-O8 -151°; C6-C7-O8-H22 -163°; C6-C7-C11-C12 179°; C7-C11-C12-N13 138°; hydrogen bond O8-H···O14 1.84 Å | 0.2 |
| 3 | C1-O2-C3-C4 179°; C5-C6-C7-O8 -168°; C6-C7-O8-H22 -86°; C6-C7-C11-C12 63°; C7-C11-C12-N13 -128°; hydrogen bond O8-H···O14 1.85 Å | 4.6 |

COc1ccc(C[C@@](O)(Br)C#N)cc1

| conformer | shape | energy above the lowest (kJ/mol) |
| --- | --- | --- |
| 1 | C1-O2-C3-C4 -180°; C5-C6-C7-C8 85°; C6-C7-C8-O9 -51°; C7-C8-O9-H22 47° | 0.0 |
| 2 | C1-O2-C3-C4 -179°; C5-C6-C7-C8 -84°; C6-C7-C8-O9 65°; C7-C8-O9-H22 -175° | 0.5 |
| 3 | C1-O2-C3-C4 0°; C5-C6-C7-C8 -86°; C6-C7-C8-O9 65°; C7-C8-O9-H22 -175° | 1.2 |
| 4 | C1-O2-C3-C4 -1°; C5-C6-C7-C8 97°; C6-C7-C8-O9 179°; C7-C8-O9-H22 -178° | 1.4 |
| 5 | C1-O2-C3-C4 0°; C5-C6-C7-C8 85°; C6-C7-C8-O9 56°; C7-C8-O9-H22 -44° | 7.1 |

COc1ccc(C[C@@](O)(C#N)B(O)O)cc1

| conformer | shape | energy above the lowest (kJ/mol) |
| --- | --- | --- |
| 1 | C1-O2-C3-C4 180°; C5-C6-C7-C8 97°; C6-C7-C8-O9 66°; C7-C8-O9-H24 66°; C7-C8-B12-O13 119°; hydrogen bond O13-H···O9 2.13 Å | 0.0 |
| 2 | C1-O2-C3-C4 -180°; C5-C6-C7-C8 84°; C6-C7-C8-O9 176°; C7-C8-O9-H24 -91°; C7-C8-B12-O13 80°; hydrogen bond O9-H···O13 2.28 Å | 4.6 |
| 3 | C1-O2-C3-C4 0°; C5-C6-C7-C8 81°; C6-C7-C8-O9 175°; C7-C8-O9-H24 57°; C7-C8-B12-O13 -82°; hydrogen bond O14-H···O9 2.15 Å | 6.6 |
| 4 | C1-O2-C3-C4 -1°; C5-C6-C7-C8 97°; C6-C7-C8-O9 68°; C7-C8-O9-H24 176°; C7-C8-B12-O13 94° | 11.9 |